Electron affinities of radicals (calculated, isolated molecules, 298.15 K, machine-learned potential, ±2 kJ/mol)

radical: anion; electron affinity (kJ/mol)
- O=C[C]1NCCS1: O=C[C-]1NCCS1; 114
- SCC1CCCC2[N]C12: SCC1CCCC2[N-]C12; 128
- O=C(OC1(C(=O)OCBr)CCCCCC1)C1C[N]CCCO1: O=C(OC1(C(=O)OCBr)CCCCCC1)C1C[N-]CCCO1; 142
- O=C(OC1(C(=O)OCBr)CCCCCC1)[C]1CNCCCO1: O=C(OC1(C(=O)OCBr)CCCCCC1)[C-]1CNCCCO1; 175
- COc1nc(C[O])n[nH]1: COc1nc(C[O-])n[nH]1; 184
- [NH]c1ccc(C=CP)cc1: [NH-]c1ccc(C=CP)cc1; 196
- [S]CC1CCCC2NC12: [S-]CC1CCCC2NC12; 203
- N#C[C]1CC(=O)N(Cl)C1: N#C[C-]1CC(=O)N(Cl)C1; 205
- CSc1ccc2ccc(C[O])nc2c1: CSc1ccc2ccc(C[O-])nc2c1; 224
- N#CC1[CH]C(=O)N(Cl)C1: N#CC1[CH-]C(=O)N(Cl)C1; 260
- [S]c1ccc(Br)nc1: [S-]c1ccc(Br)nc1; 277
- [O]CC(C[N+](=O)[O-])c1ccncc1: O=[N+]([O-])CC(C[O-])c1ccncc1; 280
- NC(=O)[CH]S(=O)(=O)NCO: NC(=O)[CH-]S(=O)(=O)NCO; 307
- NC(=O)CS(=O)(=O)NC[O]: NC(=O)CS(=O)(=O)NC[O-]; 307
- COC1=NC(CO)=N[N]1: COc1nc(CO)n[n-]1; 308
- C=CC[SiH2]OCB([O])O: C=CC[SiH2]OCB([O-])O; 315
- NC(=O)CS(=O)(=O)[N]CO: NC(=O)CS(=O)(=O)[N-]CO; 361
- [NH]C(=O)CS(=O)(=O)NCO: [NH-]C(=O)CS(=O)(=O)NCO; 382